Conformers (computed, isolated molecules, atoms numbered as in the SMILES, hydrogens last, from a machine-learned potential, ±0.1 kcal/mol)

CS(=O)(=O)c1ccc2c(O)c(O)cnc2c1:

| conformer | shape | energy above the lowest (kcal/mol) |
| --- | --- | --- |
| 1 | C1-S2-C5-C6 86°; C8-C9-O10-H22 180°; C9-C11-O12-H23 -180° | 0.00 |
| 2 | C1-S2-C5-C6 90°; C8-C9-O10-H22 3°; C9-C11-O12-H23 0° | 1.26 |

CS(=O)(=O)c1ccc2c(OC(=O)c3ccccc3)ccc(O)c2c1:

| conformer | shape | energy above the lowest (kcal/mol) |
| --- | --- | --- |
| 1 | C1-S2-C5-C6 85°; C8-C9-O10-C11 -83°; C9-O10-C11-O12 0°; O10-C11-C13-C14 1°; C20-C21-O22-H37 0° | 0.00 |
| 2 | C1-S2-C5-C6 83°; C8-C9-O10-C11 -93°; C9-O10-C11-O12 -3°; O10-C11-C13-C14 -4°; C20-C21-O22-H37 0° | 0.09 |
| 3 | C1-S2-C5-C6 86°; C8-C9-O10-C11 -117°; C9-O10-C11-O12 -3°; O10-C11-C13-C14 180°; C20-C21-O22-H37 1° | 0.27 |
| 4 | C1-S2-C5-C6 80°; C8-C9-O10-C11 -105°; C9-O10-C11-O12 -1°; O10-C11-C13-C14 -1°; C20-C21-O22-H37 176° | 1.34 |